Bond lengths and angles (calculated, isolated molecules, atoms numbered as in the SMILES, hydrogens last)

**C#C[C@@H]1[C@@](OC)(C(N)=O)[C@@H](N)[C@@]2(F)O[C@H](C(C)(C)C)C[C@]12C(N)=O**

bond: length (Å)
C1#C2: 1.205
C2-C3: 1.456
C3-C4: 1.590
C4-O5: 1.408
O5-C6: 1.421
C4-C7: 1.560
C7-N8: 1.347
C7=O9: 1.221
C4-C10: 1.583
C10-N11: 1.451
C10-C12: 1.528
C12-F13: 1.412
C12-O14: 1.361
O14-C15: 1.469
C15-C16: 1.527
C16-C17: 1.528
C16-C18: 1.529
C16-C19: 1.526
C15-C20: 1.553
C20-C21: 1.530
C21-C22: 1.538
C22-N23: 1.359
C22=O24: 1.218
C21-C3: 1.545
C21-C12: 1.516

angle: value (degrees)
C1-C2-C3: 175.9
C2-C3-C4: 115.3
C2-C3-C21: 114.7
C4-C3-C21: 100.8
C3-C4-O5: 113.7
C3-C4-C7: 107.2
C3-C4-C10: 107.4
O5-C4-C7: 108.1
O5-C4-C10: 105.0
C7-C4-C10: 115.8
C4-O5-C6: 115.3
C4-C7-N8: 114.7
C4-C7-O9: 121.5
N8-C7-O9: 123.4

**C#C[C@@H]1[C@@](OC)(C(N)=O)[C@H](N)[C@@]2(F)O[C@@H](C(C)(C)C)C[C@]12C(N)=O**

bond: length (Å)
C1#C2: 1.205
C2-C3: 1.456
C3-C4: 1.589
C4-O5: 1.406
O5-C6: 1.423
C4-C7: 1.543
C7-N8: 1.353
C7=O9: 1.215
C4-C10: 1.581
C10-N11: 1.444
C10-C12: 1.512
C12-F13: 1.399
C12-O14: 1.377
O14-C15: 1.477
C15-C16: 1.526
C16-C17: 1.530
C16-C18: 1.525
C16-C19: 1.529
C15-C20: 1.563
C20-C21: 1.536
C21-C22: 1.544
C22-N23: 1.361
C22=O24: 1.213
C21-C3: 1.547
C21-C12: 1.513

angle: value (degrees)
C1-C2-C3: 176.7
C2-C3-C4: 114.0
C2-C3-C21: 112.8
C4-C3-C21: 102.8
C3-C4-O5: 113.3
C3-C4-C7: 111.4
C3-C4-C10: 107.2
O5-C4-C7: 109.7
O5-C4-C10: 107.0
C7-C4-C10: 108.0
C4-O5-C6: 114.8
C4-C7-N8: 112.3
C4-C7-O9: 123.5
N8-C7-O9: 124.2